Bond dissociation enthalpy by substituent, computed (isolated molecules, 298.15 K, ±0.02 eV):

substituent: molecule; product; bond dissociation enthalpy (eV)
chloro: COc1cnccc1Cl; COc1cn[c]cc1Cl + [H]; 4.696
isopropyl: COc1cnccc1C(C)C; COc1cn[c]cc1C(C)C + [H]; 4.678
methylthio: COc1cnccc1SC; COc1cn[c]cc1SC + [H]; 4.664
cyclopropyl: COc1cnccc1C1CC1; COc1cn[c]cc1C1CC1 + [H]; 4.682
vinyl: C=Cc1ccncc1OC; C=Cc1c[c]ncc1OC + [H]; 4.691
methylsulfonyl: COc1cnccc1S(C)(=O)=O; COc1cn[c]cc1S(C)(=O)=O + [H]; 4.719
carboxy: COc1cnccc1C(=O)O; COc1cn[c]cc1C(=O)O + [H]; 4.731
aminomethyl: COc1cnccc1CN; COc1cn[c]cc1CN + [H]; 4.678

hydroxymethyl: OCCc1cccc(F)c1; OC[CH]c1cccc(F)c1 + [H]; 3.900
amino: NCc1cccc(F)c1; N[CH]c1cccc(F)c1 + [H]; 3.466
methylsulfonyl: CS(=O)(=O)Cc1cccc(F)c1; CS(=O)(=O)[CH]c1cccc(F)c1 + [H]; 3.991
fluoro: FCc1cccc(F)c1; F[CH]c1cccc(F)c1 + [H]; 3.780
ethyl: CCCc1cccc(F)c1; CC[CH]c1cccc(F)c1 + [H]; 3.830
propargyl: C#CCCc1cccc(F)c1; C#CC[CH]c1cccc(F)c1 + [H]; 3.863
phenyl: Fc1cccc(Cc2ccccc2)c1; Fc1cccc([CH]c2ccccc2)c1 + [H]; 3.607
chloromethyl: Fc1cccc(CCCl)c1; Fc1cccc([CH]CCl)c1 + [H]; 3.834

mercapto: CC(C)(C)c1cccc(NCS)c1; CC(C)(C)c1cccc([NH])c1 + [CH2]S; 2.943
ethyl: CCCNc1cccc(C(C)(C)C)c1; [CH2]CC + CC(C)(C)c1cccc([NH])c1; 3.151
H: CNc1cccc(C(C)(C)C)c1; [CH3] + CC(C)(C)c1cccc([NH])c1; 3.101
vinyl: C=CCNc1cccc(C(C)(C)C)c1; [CH2]C=C + CC(C)(C)c1cccc([NH])c1; 2.523
methylsulfonyl: CC(C)(C)c1cccc(NCS(C)(=O)=O)c1; CC(C)(C)c1cccc([NH])c1 + [CH2]S(C)(=O)=O; 3.318
phenyl: CC(C)(C)c1cccc(NCc2ccccc2)c1; CC(C)(C)c1cccc([NH])c1 + [CH2]c1ccccc1; 2.662
aminomethyl: CC(C)(C)c1cccc(NCCN)c1; CC(C)(C)c1cccc([NH])c1 + [CH2]CN; 3.243
cyano: CC(C)(C)c1cccc(NCC#N)c1; CC(C)(C)c1cccc([NH])c1 + [CH2]C#N; 2.746